# Reaction enthalpies from bond strengths, computed (isolated molecules, 298.15 K, bond dissociation enthalpies in kJ/mol, ±1.9 kJ/mol)

CC(Br)CC(N)=O + N (ammonia) -> CC(N)CC(N)=O + Br (hydrogen bromide)
Broken: C-Br in CC(Br)CC(N)=O 297, N-H in N (ammonia) 449
Formed: C-N in CC(N)CC(N)=O 368, Br-H in Br (hydrogen bromide) 365
ΔH = 746 - 733 = 13 kJ/mol